# Electron affinities of radicals (computed, gas phase, 298.15 K, ±0.02 eV)

radical: anion, electron affinity (eV)
[NH]c1ncnc2c1CC(CO)C2: [NH-]c1ncnc2c1CC(CO)C2, 2.720
Nc1ncnc2c1CC(C[O])C2: Nc1ncnc2c1CC(C[O-])C2, 2.288